Effects of one substituent, computed (isolated molecules, 298.15 K, ±0.5 kcal/mol)

Addition of water to the C≡N bond with O:

substituent: molecule | product | reaction enthalpy (kcal/mol)
- 4-(trifluoromethyl)phenyl: C=CC(SC#N)c1ccc(C(F)(F)F)cc1 | C=CC(SC(N)=O)c1ccc(C(F)(F)F)cc1 | -24.0
- benzyl: C=CC(Cc1ccccc1)SC#N | C=CC(Cc1ccccc1)SC(N)=O | -23.4
- 4-methoxyphenyl: C=CC(SC#N)c1ccc(OC)cc1 | C=CC(SC(N)=O)c1ccc(OC)cc1 | -22.8
- 4-fluorophenyl: C=CC(SC#N)c1ccc(F)cc1 | C=CC(SC(N)=O)c1ccc(F)cc1 | -23.9
- nitro: C=CC(SC#N)[N+](=O)[O-] | C=CC(SC(N)=O)[N+](=O)[O-] | -27.2
- trifluoromethoxy: C=CC(OC(F)(F)F)SC#N | C=CC(OC(F)(F)F)SC(N)=O | -26.2
- propargyl: C#CCC(C=C)SC#N | C#CCC(C=C)SC(N)=O | -23.9
- 4-pyridyl: C=CC(SC#N)c1ccncc1 | C=CC(SC(N)=O)c1ccncc1 | -24.1
- cyclobutyl: C=CC(SC#N)C1CCC1 | C=CC(SC(N)=O)C1CCC1 | -23.2
- 4-methylphenyl: C=CC(SC#N)c1ccc(C)cc1 | C=CC(SC(N)=O)c1ccc(C)cc1 | -23.2
- 4-nitrophenyl: C=CC(SC#N)c1ccc([N+](=O)[O-])cc1 | C=CC(SC(N)=O)c1ccc([N+](=O)[O-])cc1 | -24.7
- aminomethyl: C=CC(CN)SC#N | C=CC(CN)SC(N)=O | -23.2
- silyl: C=CC([SiH3])SC#N | C=CC([SiH3])SC(N)=O | -24.6
- bromo: C=CC(Br)SC#N | C=CC(Br)SC(N)=O | -24.8
- dimethylamino: C=CC(SC#N)N(C)C | C=CC(SC(N)=O)N(C)C | -23.6
- dihydroxyboryl: C=CC(SC#N)B(O)O | C=CC(SC(N)=O)B(O)O | -26.4
- isopropenyl: C=CC(SC#N)C(=C)C | C=CC(SC(N)=O)C(=C)C | -23.8
- carboxy: C=CC(SC#N)C(=O)O | C=CC(SC(N)=O)C(=O)O | -26.0
- 4-aminophenyl: C=CC(SC#N)c1ccc(N)cc1 | C=CC(SC(N)=O)c1ccc(N)cc1 | -22.8
- phenoxy: C=CC(Oc1ccccc1)SC#N | C=CC(Oc1ccccc1)SC(N)=O | -24.8

Bond dissociation enthalpy:

substituent: molecule | product | bond dissociation enthalpy (kcal/mol)
- aminomethyl: CN(C)CNS(=O)(=O)CCN | CN(C)CN[S](=O)=O + [CH2]CN | 75.3
- H: CN(C)CNS(C)(=O)=O | CN(C)CN[S](=O)=O + [CH3] | 74.7
- nitro: CN(C)CNS(=O)(=O)C[N+](=O)[O-] | CN(C)CN[S](=O)=O + [CH2][N+](=O)[O-] | 69.5
- chloro: CN(C)CNS(=O)(=O)CCl | CN(C)CN[S](=O)=O + [CH2]Cl | 69.9
- tert-butyl: CN(C)CNS(=O)(=O)CC(C)(C)C | CN(C)CN[S](=O)=O + [CH2]C(C)(C)C | 74.3
- acetoxy: CC(=O)OCS(=O)(=O)NCN(C)C | [CH2]OC(C)=O + CN(C)CN[S](=O)=O | 71.9
- methoxy: COCS(=O)(=O)NCN(C)C | [CH2]OC + CN(C)CN[S](=O)=O | 68.6
- vinyl: C=CCS(=O)(=O)NCN(C)C | [CH2]C=C + CN(C)CN[S](=O)=O | 60.4
- phenyl: CN(C)CNS(=O)(=O)Cc1ccccc1 | CN(C)CN[S](=O)=O + [CH2]c1ccccc1 | 62.9
- mercapto: CN(C)CNS(=O)(=O)CS | CN(C)CN[S](=O)=O + [CH2]S | 69.3
- cyano: CN(C)CNS(=O)(=O)CC#N | CN(C)CN[S](=O)=O + [CH2]C#N | 64.7
- methylsulfonyl: CN(C)CNS(=O)(=O)CS(C)(=O)=O | CN(C)CN[S](=O)=O + [CH2]S(C)(=O)=O | 77.9
- hydroxymethyl: CN(C)CNS(=O)(=O)CCO | CN(C)CN[S](=O)=O + [CH2]CO | 78.6
- ethyl: CCCS(=O)(=O)NCN(C)C | [CH2]CC + CN(C)CN[S](=O)=O | 74.4
- formyl: CN(C)CNS(=O)(=O)CC=O | CN(C)CN[S](=O)=O + [CH2]C=O | 64.2
- benzyl: CN(C)CNS(=O)(=O)CCc1ccccc1 | CN(C)CN[S](=O)=O + [CH2]Cc1ccccc1 | 76.0
- methylthio: CSCS(=O)(=O)NCN(C)C | [CH2]SC + CN(C)CN[S](=O)=O | 67.3
- hydroxy: CN(C)CNS(=O)(=O)CO | CN(C)CN[S](=O)=O + [CH2]O | 73.5
- isopropyl: CC(C)CS(=O)(=O)NCN(C)C | [CH2]C(C)C + CN(C)CN[S](=O)=O | 74.2
- cyclopropyl: CN(C)CNS(=O)(=O)CC1CC1 | CN(C)CN[S](=O)=O + [CH2]C1CC1 | 71.2

Proton affinity:

substituent: molecule | product | proton affinity (kcal/mol)
- 2-furyl: c1coc(C2COOO2)c1 | c1coc(C2CO[OH+]O2)c1 | 176.2
- cyclopropyl: C1CC1C1COOO1 | C1CC1C1CO[OH+]O1 | 170.9
- 4-methoxyphenyl: COc1ccc(C2COOO2)cc1 | COc1ccc(C2CO[OH+]O2)cc1 | 175.5
- 2-thienyl: c1csc(C2COOO2)c1 | c1csc(C2CO[OH+]O2)c1 | 173.0
- phenoxy: c1ccc(OC2COOO2)cc1 | c1ccc(OC2CO[OH+]O2)cc1 | 170.2
- fluoro: FC1COOO1 | FC1CO[OH+]O1 | 155.7
- allyl: C=CCC1COOO1 | C=CCC1CO[OH+]O1 | 177.6
- dihydroxyboryl: OB(O)C1COOO1 | OB(O)C1CO[OH+]O1 | 169.5
- chloromethyl: ClCC1COOO1 | ClCC1CO[OH+]O1 | 161.8
- hydroxymethyl: OCC1COOO1 | OCC1CO[OH+]O1 | 166.4
- isopropenyl: C=C(C)C1COOO1 | C=C(C)C1CO[OH+]O1 | 168.4
- 4-chlorophenyl: Clc1ccc(C2COOO2)cc1 | Clc1ccc(C2CO[OH+]O2)cc1 | 169.2
- hydroxy: OC1COOO1 | OC1CO[OH+]O1 | 164.8
- cyano: N#CC1COOO1 | N#CC1CO[OH+]O1 | 151.6
- 4-aminophenyl: Nc1ccc(C2COOO2)cc1 | Nc1ccc(C2CO[OH+]O2)cc1 | 178.4
- 4-methylphenyl: Cc1ccc(C2COOO2)cc1 | Cc1ccc(C2CO[OH+]O2)cc1 | 172.4
- H: C1COOO1 | C1CO[OH+]O1 | 163.6
- 4-(trifluoromethyl)phenyl: FC(F)(F)c1ccc(C2COOO2)cc1 | FC(F)(F)c1ccc(C2CO[OH+]O2)cc1 | 165.9
- methyl: CC1COOO1 | CC1CO[OH+]O1 | 167.7
- cyclobutyl: C1CC(C2COOO2)C1 | C1CC(C2CO[OH+]O2)C1 | 170.5